Tautomers, calculated (isolated molecules, 298.15 K, ±0.3 to 0.7 kcal/mol):

tautomer A	tautomer B	ΔH (A to B) (kcal/mol)	ΔG (A to B) (kcal/mol)
COC(O)=CC(O)=Nc1cccc(C=O)c1	COC(=O)CC(=O)Nc1cccc(C=O)c1	-23.3	-24.1
COC(=O)CC(O)=Nc1cccc(C=O)c1	COC(=O)CC(=O)Nc1cccc(C=O)c1	-12.5	-13.0
COC(O)=CC(=O)Nc1cccc(C=O)c1	COC(=O)CC(=O)Nc1cccc(C=O)c1	-10.8	-11.6
COC(=O)C=C(O)Nc1cccc(C=O)c1	COC(=O)CC(=O)Nc1cccc(C=O)c1	-9.3	-10.0
CN(C)C=C(S)C(O)NCc1ccccc1	CN(C)CC(S)C(=O)NCc1ccccc1	-27.9	-26.8
CN(C)CC(S)=C(O)NCc1ccccc1	CN(C)CC(S)C(=O)NCc1ccccc1	-17.1	-16.5
CN(C)CC(=S)C(O)NCc1ccccc1	CN(C)CC(S)C(=O)NCc1ccccc1	-28.0	-28.2
CN(C)CC(S)C(O)=NCc1ccccc1	CN(C)CC(S)C(=O)NCc1ccccc1	-12.8	-12.5
NC(O)=CBC1CCC1	NC(=O)CBC1CCC1	-7.6	-8.2
N=C(O)CBC1CCC1	NC(=O)CBC1CCC1	-12.0	-12.5
O=C(O)C(=O)C(O)OCc1ccccc1	O=C(O)C(O)C(=O)OCc1ccccc1	-18.7	-18.6
O=C(OCc1ccccc1)C(=O)C(O)O	O=C(O)C(O)C(=O)OCc1ccccc1	-20.0	-19.3
O=C(O)C(O)=C(O)OCc1ccccc1	O=C(O)C(O)C(=O)OCc1ccccc1	-13.5	-13.9
O=C(OCc1ccccc1)C(O)=C(O)O	O=C(O)C(O)C(=O)OCc1ccccc1	-13.0	-13.4
C=C(C)C1C(O)=NC1c1ccc(F)cc1	C=C(C)C1C(=O)NC1c1ccc(F)cc1	-15.4	-15.9
C=C(C)C1=C(O)NC1c1ccc(F)cc1	C=C(C)C1C(=O)NC1c1ccc(F)cc1	-25.1	-25.0
c1[nH]nc2c1CSCC2	c1n[nH]c2c1CSCC2	0.1	0.1
CC(O)=NCNS(=O)(=O)C=C(N)O	CC(=O)NCNS(=O)(=O)CC(N)=O	-29.4	-30.2
CC(O)=NCNS(=O)(=O)CC(N)=O	CC(=O)NCNS(=O)(=O)CC(N)=O	-16.6	-16.1
CC(=O)NCNS(=O)(=O)C=C(N)O	CC(=O)NCNS(=O)(=O)CC(N)=O	-15.0	-14.7
CC(O)=NCNS(=O)(=O)CC(=N)O	CC(=O)NCNS(=O)(=O)CC(N)=O	-27.1	-27.8
C#CC(NC(=N)O)=C(O)O	C#CC(NC(N)=O)C(=O)O	-27.7	-28.5
C#CC(NC(N)=O)=C(O)O	C#CC(NC(N)=O)C(=O)O	-12.2	-12.9
C#CC(N=C(N)O)C(=O)O	C#CC(NC(N)=O)C(=O)O	-13.5	-14.1
C#CC(NC(=N)O)C(=O)O	C#CC(NC(N)=O)C(=O)O	-15.5	-16.1
N=CC=CCC=O	NC=CC=CC=O	-6.2	-5.7
N=CC=CC=CO	NC=CC=CC=O	-9.5	-9.6
N=CCC=CC=O	NC=CC=CC=O	-6.7	-6.1
N=c1[nH]ncs1	Nc1nncs1	-5.6	-5.3
CC(C)OC(O)=CCCO	CC(C)OC(=O)CCCO	-25.3	-25.1
CON1CCC(C)C=C1O	CON1CCC(C)CC1=O	-18.7	-18.9